**Bond dissociation enthalpy by substituent, computed (isolated molecules, 298.15 K, ±2 kJ/mol)**

| substituent | molecule | product | bond dissociation enthalpy (kJ/mol) |
| --- | --- | --- | --- |
| methoxycarbonyl | C=CC(=O)OCC(=O)OC | [CH]=CC(=O)OCC(=O)OC + [H] | 468 |
| 4-methoxyphenyl | C=CC(=O)OCc1ccc(OC)cc1 | [CH]=CC(=O)OCc1ccc(OC)cc1 + [H] | 470 |
| propynyl | C=CC(=O)OCC#CC | [CH]=CC(=O)OCC#CC + [H] | 470 |
| methylsulfinyl | C=CC(=O)OCS(C)=O | [CH]=CC(=O)OCS(C)=O + [H] | 470 |
| hydroxy | C=CC(=O)OCO | [CH]=CC(=O)OCO + [H] | 470 |
| 4-fluorophenyl | C=CC(=O)OCc1ccc(F)cc1 | [CH]=CC(=O)OCc1ccc(F)cc1 + [H] | 470 |
| fluoro | C=CC(=O)OCF | [CH]=CC(=O)OCF + [H] | 470 |
| dimethylphosphino | C=CC(=O)OCP(C)C | [CH]=CC(=O)OCP(C)C + [H] | 470 |
| silyl | C=CC(=O)OC[SiH3] | [CH]=CC(=O)OC[SiH3] + [H] | 471 |
| dimethylamino | C=CC(=O)OCN(C)C | [CH]=CC(=O)OCN(C)C + [H] | 471 |
| methoxymethyl | C=CC(=O)OCCOC | [CH]=CC(=O)OCCOC + [H] | 472 |
| chloro | C=CC(=O)OCCl | [CH]=CC(=O)OCCl + [H] | 472 |

| substituent | molecule | product | bond dissociation enthalpy (kJ/mol) |
| --- | --- | --- | --- |
| H | CNS(=O)(=O)c1cccc(-c2ccccc2)c1 | C[N]S(=O)(=O)c1cccc(-c2ccccc2)c1 + [H] | 422 |
| amino | NCNS(=O)(=O)c1cccc(-c2ccccc2)c1 | NC[N]S(=O)(=O)c1cccc(-c2ccccc2)c1 + [H] | 428 |
| methyl | CCNS(=O)(=O)c1cccc(-c2ccccc2)c1 | CC[N]S(=O)(=O)c1cccc(-c2ccccc2)c1 + [H] | 430 |
| mercapto | O=S(=O)(NCS)c1cccc(-c2ccccc2)c1 | O=S(=O)([N]CS)c1cccc(-c2ccccc2)c1 + [H] | 438 |
| hydroxy | O=S(=O)(NCO)c1cccc(-c2ccccc2)c1 | O=S(=O)([N]CO)c1cccc(-c2ccccc2)c1 + [H] | 440 |
| fluoro | O=S(=O)(NCF)c1cccc(-c2ccccc2)c1 | O=S(=O)([N]CF)c1cccc(-c2ccccc2)c1 + [H] | 441 |
| chloro | O=S(=O)(NCCl)c1cccc(-c2ccccc2)c1 | O=S(=O)([N]CCl)c1cccc(-c2ccccc2)c1 + [H] | 441 |
| bromo | O=S(=O)(NCBr)c1cccc(-c2ccccc2)c1 | O=S(=O)([N]CBr)c1cccc(-c2ccccc2)c1 + [H] | 442 |